# Effects of one substituent, computed (gas phase, 298.15 K, ±0.5 kcal/mol)

## Bond dissociation enthalpy

substituent	molecule	product	bond dissociation enthalpy (kcal/mol)
H	CNC(=O)NCF	CNC(=O)N[CH]F + [H]	98.7
phenyl	O=C(NCF)NCc1ccccc1	O=C(N[CH]F)NCc1ccccc1 + [H]	98.7
bromo	O=C(NCF)NCBr	O=C(N[CH]F)NCBr + [H]	98.8
cyclopropyl	O=C(NCF)NCC1CC1	O=C(N[CH]F)NCC1CC1 + [H]	98.8
benzyl	O=C(NCF)NCCc1ccccc1	O=C(N[CH]F)NCCc1ccccc1 + [H]	98.9
trifluoromethyl	O=C(NCF)NCC(F)(F)F	O=C(N[CH]F)NCC(F)(F)F + [H]	99.0
carbamoyl	NC(=O)CNC(=O)NCF	NC(=O)CNC(=O)N[CH]F + [H]	99.0
ethynyl	C#CCNC(=O)NCF	C#CCNC(=O)N[CH]F + [H]	99.0
dimethylamino	CN(C)CNC(=O)NCF	CN(C)CNC(=O)N[CH]F + [H]	99.4
methoxy	COCNC(=O)NCF	COCNC(=O)N[CH]F + [H]	99.5
methoxycarbonyl	COC(=O)CNC(=O)NCF	COC(=O)CNC(=O)N[CH]F + [H]	99.6
carboxy	O=C(O)CNC(=O)NCF	O=C(O)CNC(=O)N[CH]F + [H]	99.7

## Imine formation with methylamine with CN

substituent	molecule	product	reaction enthalpy (kcal/mol)
cyano	N#CCC(=O)c1cccc(C#N)c1	CN=C(CC#N)c1cccc(C#N)c1 + O	-1.9
carbamoyl	N#CCC(=O)c1cccc(C(N)=O)c1	CN=C(CC#N)c1cccc(C(N)=O)c1 + O	-1.7
ethynyl	C#Cc1cccc(C(=O)CC#N)c1	C#Cc1cccc(C(CC#N)=NC)c1 + O	-1.1
methoxycarbonyl	COC(=O)c1cccc(C(=O)CC#N)c1	CN=C(CC#N)c1cccc(C(=O)OC)c1 + O	-1.1
acetamido	CC(=O)Nc1cccc(C(=O)CC#N)c1	CN=C(CC#N)c1cccc(NC(C)=O)c1 + O	-0.8
H	N#CCC(=O)c1ccccc1	CN=C(CC#N)c1ccccc1 + O	-0.7
amino	N#CCC(=O)c1cccc(N)c1	CN=C(CC#N)c1cccc(N)c1 + O	-0.6
methyl	Cc1cccc(C(=O)CC#N)c1	CN=C(CC#N)c1cccc(C)c1 + O	-0.5
aminomethyl	N#CCC(=O)c1cccc(CN)c1	CN=C(CC#N)c1cccc(CN)c1 + O	-0.4
dimethylamino	CN(C)c1cccc(C(=O)CC#N)c1	CN=C(CC#N)c1cccc(N(C)C)c1 + O	-0.3
hydroxymethyl	N#CCC(=O)c1cccc(CO)c1	CN=C(CC#N)c1cccc(CO)c1 + O	-0.3
phenyl	N#CCC(=O)c1cccc(-c2ccccc2)c1	CN=C(CC#N)c1cccc(-c2ccccc2)c1 + O	-0.2

## Proton affinity

substituent	molecule	product	proton affinity (kcal/mol)
formyl	O=CC(=S)Cc1ccco1	O=CC(=[SH+])Cc1ccco1	195.0
H	S=CCc1ccco1	[SH+]=CCc1ccco1	199.2
methoxycarbonyl	COC(=O)C(=S)Cc1ccco1	COC(=O)C(=[SH+])Cc1ccco1	201.3
ethyl	CCC(=S)Cc1ccco1	CCC(=[SH+])Cc1ccco1	206.2
methoxy	COC(=S)Cc1ccco1	COC(=[SH+])Cc1ccco1	208.3
4-fluorophenyl	Fc1ccc(C(=S)Cc2ccco2)cc1	Fc1ccc(C(=[SH+])Cc2ccco2)cc1	212.2
4-methylphenyl	Cc1ccc(C(=S)Cc2ccco2)cc1	Cc1ccc(C(=[SH+])Cc2ccco2)cc1	214.9
acetamido	CC(=O)NC(=S)Cc1ccco1	CC(=O)NC(=[SH+])Cc1ccco1	215.6
4-aminophenyl	Nc1ccc(C(=S)Cc2ccco2)cc1	Nc1ccc(C(=[SH+])Cc2ccco2)cc1	225.4